Calculated geometry (gas phase, Å, at the energy minimum)

43
C15H20F2N2O4
C 1.24 -1.00 3.04
O 1.53 -2.06 -0.46
H 3.32 -2.23 1.14
C 0.10 0.61 -1.94
C 1.39 -0.86 -0.42
C 3.69 -0.65 -0.02
F -0.29 2.17 2.88
H -5.17 -0.41 -1.99
H 4.29 0.22 2.44
C -4.44 0.36 -1.79
C -1.08 -1.05 -0.35
H -4.67 0.85 -0.84
H -2.92 -1.07 -2.35
H -2.43 0.57 0.17
H 1.37 -2.06 3.17
H 3.95 -1.31 3.24
C 3.64 -0.65 2.43
C -2.32 0.98 -2.63
C 1.86 1.11 2.61
N 2.29 -0.19 2.72
H -1.25 2.11 -1.15
O 2.42 -0.01 -0.21
C 0.51 1.10 2.88
C -1.04 1.61 -2.10
O -4.53 1.30 -2.85
C 0.09 -0.11 -0.58
H -0.75 2.39 -2.81
H 0.09 0.66 0.20
H 3.88 -1.32 -0.86
H 0.08 -0.13 -2.75
O -3.29 2.03 -2.69
H -1.05 -1.86 -1.09
C -2.99 -0.13 -1.80
C -2.45 -0.37 -0.39
N 3.83 -1.36 1.19
H -3.16 -1.01 0.13
F 4.56 0.38 -0.04
H -2.15 0.62 -3.65
H -0.94 -1.52 0.62
H -0.89 -0.56 3.41
C 0.10 -0.22 3.15
H 1.05 1.15 -2.03
H 2.52 1.91 2.34
SMILES: O=C(O[C@@H](F)NCn1ccc(F)c1)[C@@H]1CC[C@H]2COO[C@H]2CC1

35
C9H12BN7O6
C -1.44 -3.47 0.32
C 0.89 2.49 1.75
H -2.61 -4.77 -0.42
H 1.15 -1.83 -3.24
H 3.19 2.73 0.34
O -2.34 -4.53 0.48
H -2.53 -2.36 1.82
H -3.63 -1.15 0.37
N -1.67 -4.06 -1.97
B 2.66 4.61 0.01
C -1.38 -0.08 1.48
C 1.41 3.84 2.11
N -1.40 -4.03 -3.28
O -2.45 0.25 1.89
N 0.91 0.53 0.89
N -0.32 2.04 2.01
N 1.60 4.70 0.96
C -0.41 -3.24 -3.70
H 0.97 5.48 0.90
H -0.56 -3.64 0.96
O 2.82 5.66 -0.84
H 3.50 5.48 -1.49
O -3.03 -1.75 -0.08
H 0.72 4.30 2.81
C -2.11 -2.20 0.83
O -1.01 -1.23 0.97
C 0.36 -2.45 -2.84
N 1.65 1.58 1.07
H 0.62 -1.90 -0.78
H 2.36 3.70 2.64
C 0.07 -2.49 -1.50
C -0.98 -3.32 -1.11
H -0.24 -3.26 -4.76
O 3.51 3.54 -0.07
N -0.26 0.82 1.46
SMILES: O=C(O[C@@H](O)[C@@H](O)c1cccnn1)n1nnc(CNB(O)O)n1

31
C11H10N4O6
C 1.19 1.59 0.21
C 2.95 -0.04 0.43
O -3.06 -0.90 -0.45
C 3.88 0.93 0.08
O -1.05 0.90 0.37
H -2.26 -2.14 -2.66
C -3.12 -0.13 0.75
H 0.87 -0.46 0.78
H 3.26 -1.04 0.66
C -2.01 -1.70 -0.59
N -0.67 -3.06 -1.71
H 4.93 0.68 0.02
H -4.18 0.04 0.93
N -1.13 -2.08 0.30
O -0.66 3.11 0.26
C 3.47 2.24 -0.20
O 1.29 -4.49 -0.53
C -2.43 1.20 0.56
C -0.24 1.98 0.28
H -2.56 2.73 -0.55
H 1.78 3.57 -0.33
H 4.20 2.99 -0.47
C 2.12 2.57 -0.13
C -0.35 -2.90 -0.46
C 1.60 0.29 0.50
H -2.67 -0.67 1.57
O -2.98 1.86 -0.52
H -2.52 1.79 1.48
O 1.29 -3.06 1.11
N -1.77 -2.26 -1.79
N 0.83 -3.54 0.09
SMILES: O=C(O[C@@H](O)COc1nc([N+](=O)[O-])n[nH]1)c1ccccc1